Conformers of OC/N=C/C=C\OC(F)(F)F (calculated, gas phase, atoms numbered as in the SMILES, hydrogens last, from a machine-learned potential, ±0.004 eV)

| conformer | shape | ΔE (eV) |
| --- | --- | --- |
| 1 | H12-O1-C2-N3 49°; O1-C2-N3-C4 129°; N3-C4-C5-C6 -179°; C5-C6-O7-C8 -175°; C6-O7-C8-F9 60° | 0.000 |
| 2 | H12-O1-C2-N3 179°; O1-C2-N3-C4 0°; N3-C4-C5-C6 -179°; C5-C6-O7-C8 -176°; C6-O7-C8-F9 -59° | 0.006 |
| 3 | H12-O1-C2-N3 2°; O1-C2-N3-C4 178°; N3-C4-C5-C6 -180°; C5-C6-O7-C8 179°; C6-O7-C8-F9 60° | 0.059 |
| 4 | H12-O1-C2-N3 179°; O1-C2-N3-C4 180°; N3-C4-C5-C6 180°; C5-C6-O7-C8 -179°; C6-O7-C8-F9 -60° | 0.179 |

17
OC/N=C/C=C\OC(F)(F)F conformer 1, 0.000 eV
O -0.52 3.23 -2.44
C -1.20 2.23 -1.73
N -0.46 0.98 -1.79
C -0.24 0.40 -0.68
C 0.48 -0.87 -0.65
C 0.74 -1.55 0.46
O 0.30 -1.08 1.68
C 0.70 -1.79 2.76
F 2.02 -1.85 2.86
F 0.26 -3.05 2.71
F 0.21 -1.21 3.83
H -0.29 2.87 -3.30
H -1.32 2.60 -0.71
H -2.19 2.04 -2.16
H -0.58 0.81 0.27
H 0.82 -1.27 -1.59
H 1.27 -2.49 0.48

17
OC/N=C/C=C\OC(F)(F)F conformer 2, 0.006 eV
O 0.39 2.98 0.66
C -0.71 3.04 -0.23
N -1.13 1.76 -0.69
C -0.49 0.73 -0.30
C -0.91 -0.59 -0.77
C -0.32 -1.73 -0.41
O 0.74 -1.73 0.47
C 1.32 -2.92 0.70
F 0.45 -3.81 1.19
F 2.29 -2.75 1.57
F 1.82 -3.45 -0.42
H 0.63 3.87 0.91
H -1.58 3.50 0.27
H -0.47 3.64 -1.11
H 0.35 0.79 0.38
H -1.74 -0.63 -1.45
H -0.64 -2.70 -0.77

17
OC/N=C/C=C\OC(F)(F)F conformer 3, 0.059 eV
O 4.00 0.21 1.58
C 2.60 0.24 1.63
N 2.06 0.06 0.30
C 0.79 0.03 0.19
C 0.18 -0.15 -1.12
C -1.13 -0.19 -1.33
O -2.01 -0.06 -0.28
C -3.32 -0.10 -0.60
F -3.65 -1.25 -1.19
F -3.66 0.88 -1.44
F -4.02 0.02 0.51
H 4.23 0.10 0.66
H 2.28 1.20 2.04
H 2.25 -0.56 2.29
H 0.13 0.13 1.04
H 0.84 -0.25 -1.97
H -1.58 -0.32 -2.31

17
OC/N=C/C=C\OC(F)(F)F conformer 4, 0.179 eV
O -1.79 -3.20 -2.13
C -0.89 -2.60 -1.22
N -1.16 -1.19 -1.24
C -0.44 -0.47 -0.48
C -0.64 0.97 -0.43
C 0.06 1.81 0.33
O 1.06 1.32 1.16
C 1.70 2.24 1.91
F 2.31 3.16 1.16
F 2.60 1.62 2.64
F 0.87 2.89 2.72
H -1.62 -4.14 -2.14
H 0.14 -2.79 -1.53
H -1.04 -3.00 -0.21
H 0.35 -0.88 0.16
H -1.41 1.39 -1.07
H -0.09 2.87 0.36